Bond dissociation enthalpies, calculated (isolated molecules, 298.15 K, some bonds left out, ±2 kJ/mol)

**CC(N)C1(B(O)O)CSC([N+](=O)[O-])C1**

| bond | radicals formed | bond dissociation enthalpy (kJ/mol) |
| --- | --- | --- |
| C-C | C[CH]N + O=[N+]([O-])C1C[C](B(O)O)CS1 | 327 |
| C-C | [CH3] (methyl radical) + N[CH]C1(B(O)O)CSC([N+](=O)[O-])C1 | 362 |
| C-H | CC(N)C1(B(O)O)CS[C]([N+](=O)[O-])C1 + [H] (hydrogen atom) | 378 |
| C-N | C[CH]C1(B(O)O)CSC([N+](=O)[O-])C1 + [NH2] (amino radical) | 379 |
| C-H | C[C](N)C1(B(O)O)CSC([N+](=O)[O-])C1 + [H] (hydrogen atom) | 406 |
| C-H | CC(N)C1(B(O)O)[CH]SC([N+](=O)[O-])C1 + [H] (hydrogen atom) | 411 |
| C-H | CC(N)C1(B(O)O)[CH]C([N+](=O)[O-])SC1 + [H] (hydrogen atom) | 414 |
| C-B | CC(N)[C]1CSC([N+](=O)[O-])C1 + O[B]O | 429 |
| C-H | [CH2]C(N)C1(B(O)O)CSC([N+](=O)[O-])C1 + [H] (hydrogen atom) | 442 |
| N-H | CC([NH])C1(B(O)O)CSC([N+](=O)[O-])C1 + [H] (hydrogen atom) | 446 |
| O-H | CC(N)C1(B([O])O)CSC([N+](=O)[O-])C1 + [H] (hydrogen atom) | 471 |

**O=[N+]([O-])c1cccc(C=CCF)c1**

| bond | radicals formed | bond dissociation enthalpy (kJ/mol) |
| --- | --- | --- |
| C-N | O=[N+][O-] + FCC=Cc1c[c]ccc1 | 308 |
| C-H | O=[N+]([O-])c1cccc(C=C[CH]F)c1 + [H] (hydrogen atom) | 334 |
| C-F | [CH2]C=Cc1cccc([N+](=O)[O-])c1 + [F] (fluorine atom) | 389 |
| C-C | [CH]=Cc1cccc([N+](=O)[O-])c1 + [CH2]F | 428 |
| C-H | O=[N+]([O-])c1cccc([C]=CCF)c1 + [H] (hydrogen atom) | 440 |
| C-H | O=[N+]([O-])c1cccc(C=[C]CF)c1 + [H] (hydrogen atom) | 461 |
| C-H | O=[N+]([O-])c1cc[c]c(C=CCF)c1 + [H] (hydrogen atom) | 472 |
| C-H | O=[N+]([O-])c1c[c]cc(C=CCF)c1 + [H] (hydrogen atom) | 475 |
| C-H | O=[N+]([O-])c1[c]c(C=CCF)ccc1 + [H] (hydrogen atom) | 480 |
| C-H | O=[N+]([O-])c1[c]ccc(C=CCF)c1 + [H] (hydrogen atom) | 485 |
| C-C | O=[N+]([O-])c1c[c]ccc1 + [CH]=CCF | 493 |

**Cc1ccc(CN)o1**

| bond | radicals formed | bond dissociation enthalpy (kJ/mol) |
| --- | --- | --- |
| C-N | [CH2]c1ccc(C)o1 + [NH2] (amino radical) | 292 |
| C-H | Cc1ccc([CH]N)o1 + [H] (hydrogen atom) | 332 |
| C-H | [CH2]c1ccc(CN)o1 + [H] (hydrogen atom) | 361 |
| N-H | Cc1ccc(C[NH])o1 + [H] (hydrogen atom) | 423 |
| C-C | Cc1cc[c]o1 + [CH2]N | 438 |
| C-C | [CH3] (methyl radical) + NCc1cc[c]o1 | 472 |
| C-H | Cc1[c]cc(CN)o1 + [H] (hydrogen atom) | 500 |
| C-H | Cc1c[c]c(CN)o1 + [H] (hydrogen atom) | 501 |

**CC(C)(C)CC#CC[N+](=O)[O-]**

| bond | radicals formed | bond dissociation enthalpy (kJ/mol) |
| --- | --- | --- |
| C-N | [CH2]C#CCC(C)(C)C + O=[N+][O-] | 195 |
| C-C | C[C](C)C (tert-butyl radical) + [CH2]C#CC[N+](=O)[O-] | 329 |
| C-H | CC(C)(C)CC#C[CH][N+](=O)[O-] + [H] (hydrogen atom) | 360 |
| C-C | [CH3] (methyl radical) + C[C](C)CC#CC[N+](=O)[O-] | 372 |
| C-H | CC(C)(C)[CH]C#CC[N+](=O)[O-] + [H] (hydrogen atom) | 379 |
| C-H | [CH2]C(C)(C)CC#CC[N+](=O)[O-] + [H] (hydrogen atom) | 430 |
| C-C | [C]#CCC(C)(C)C + [CH2][N+](=O)[O-] | 509 |
| C-C | [CH2]C(C)(C)C + [C]#CC[N+](=O)[O-] | 542 |

**O=Cc1c[nH]c(Cc2ccccc2)n1**

| bond | radicals formed | bond dissociation enthalpy (kJ/mol) |
| --- | --- | --- |
| C-H | O=Cc1c[nH]c([CH]c2ccccc2)n1 + [H] (hydrogen atom) | 349 |
| C-H | O=[C]c1c[nH]c(Cc2ccccc2)n1 + [H] (hydrogen atom) | 385 |
| C-C | [CH2]c1nc(C=O)c[nH]1 + [c]1ccccc1 (phenyl radical) | 386 |
| N-H | O=CC1=C[N]C(Cc2ccccc2)=N1 + [H] (hydrogen atom) | 405 |
| C-C | O=Cc1c[nH][c]n1 + [CH2]c1ccccc1 (benzyl radical) | 413 |
| C-C | [CH]=O (formyl radical) + [c]1c[nH]c(Cc2ccccc2)n1 | 441 |
| C-H | O=Cc1c[nH]c(Cc2[c]cccc2)n1 + [H] (hydrogen atom) | 471 |
| C-H | O=Cc1c[nH]c(Cc2c[c]ccc2)n1 + [H] (hydrogen atom) | 472 |
| C-H | O=Cc1c[nH]c(Cc2cc[c]cc2)n1 + [H] (hydrogen atom) | 473 |
| C-H | O=Cc1[c][nH]c(Cc2ccccc2)n1 + [H] (hydrogen atom) | 508 |

**CC(=O)Oc1nc2ccccc2[nH]1**

| bond | radicals formed | bond dissociation enthalpy (kJ/mol) |
| --- | --- | --- |
| C-O | C[C]=O (acetyl radical) + [O]c1nc2ccccc2[nH]1 | 280 |
| C-C | [CH3] (methyl radical) + O=[C]Oc1nc2ccccc2[nH]1 | 402 |
| C-H | [CH2]C(=O)Oc1nc2ccccc2[nH]1 + [H] (hydrogen atom) | 411 |
| N-H | CC(=O)OC1=Nc2ccccc2[N]1 + [H] (hydrogen atom) | 416 |
| C-O | CC([O])=O + [c]1nc2ccccc2[nH]1 | 444 |
| C-H | CC(=O)Oc1nc2c[c]ccc2[nH]1 + [H] (hydrogen atom) | 473 |
| C-H | CC(=O)Oc1nc2cc[c]cc2[nH]1 + [H] (hydrogen atom) | 474 |
| C-H | CC(=O)Oc1nc2ccc[c]c2[nH]1 + [H] (hydrogen atom) | 476 |
| C-H | CC(=O)Oc1nc2[c]cccc2[nH]1 + [H] (hydrogen atom) | 480 |